Computed vibrations (isolated molecules, harmonic):

**CC(C)(C)/C(O)=C/C(=O)CCCl, C9H15ClO2**

Frequencies (harmonic, cm-1): 29, 49, 73, 81, 121, 145, 207, 213, 219, 269, 292, 301, 314, 334, 369, 378, 406, 477, 551, 582, 668, 738, 779, 780, 806, 822, 903, 943, 954, 962, 970, 972, 1021, 1053, 1054, 1084, 1156, 1159, 1168, 1245, 1262, 1280, 1308, 1318, 1378, 1393, 1398, 1408, 1430, 1468, 1469, 1486, 1497, 1500, 1501, 1509, 1512, 1531, 1648, 1680, 3035, 3036, 3040, 3048, 3090, 3110, 3111, 3113, 3116, 3117, 3135, 3138, 3176, 3200, 3240
Zero-point energy: 143.4 kcal/mol
Entropy at 298.15 K (vibrations below 60 cm^-1 counted as 60): 490.5 J/(mol K)
Rotational constants (GHz): 2.164, 0.274, 0.258

**CC(C)C[SiH2]CC#N, C6H13NSi**

Frequencies (harmonic, cm-1): 41, 44, 103, 112, 175, 237, 245, 272, 338, 366, 379, 416, 462, 517, 616, 668, 717, 782, 826, 845, 893, 932, 957, 971, 977, 978, 1062, 1127, 1177, 1188, 1199, 1239, 1255, 1367, 1376, 1407, 1423, 1445, 1447, 1492, 1500, 1511, 1514, 2248, 2256, 2284, 3011, 3019, 3025, 3028, 3060, 3064, 3095, 3102, 3109, 3115, 3116
Zero-point energy: 110.3 kcal/mol
Entropy at 298.15 K (vibrations below 60 cm^-1 counted as 60): 424.4 J/(mol K)
Rotational constants (GHz): 2.149, 1.088, 0.884

**C=C/C=C(/C(=C)C)C(=O)c1ccc(F)cc1, C14H13FO**

Frequencies (harmonic, cm-1): 15, 39, 55, 81, 99, 125, 145, 166, 194, 231, 258, 301, 330, 348, 371, 397, 420, 422, 473, 502, 526, 580, 622, 639, 658, 679, 709, 748, 788, 834, 836, 865, 910, 913, 920, 931, 958, 972, 996, 998, 1016, 1026, 1032, 1069, 1096, 1112, 1171, 1215, 1257, 1269, 1313, 1319, 1330, 1334, 1392, 1419, 1442, 1446, 1464, 1491, 1508, 1546, 1618, 1638, 1650, 1663, 1676, 1726, 3036, 3099, 3134, 3147, 3151, 3164, 3173, 3198, 3205, 3219, 3220, 3240, 3245
Zero-point energy: 143.7 kcal/mol
Entropy at 298.15 K (vibrations below 60 cm^-1 counted as 60): 519.6 J/(mol K)
Rotational constants (GHz): 0.779, 0.318, 0.285

**C=C/C=C(\C(=C)C)C(=O)c1ccc(F)cc1, C14H13FO**

Frequencies (harmonic, cm-1): 31, 51, 62, 72, 106, 134, 148, 183, 186, 224, 252, 266, 301, 346, 374, 409, 426, 443, 465, 502, 508, 588, 617, 640, 679, 702, 718, 774, 788, 824, 837, 866, 885, 927, 934, 951, 958, 974, 988, 991, 1030, 1033, 1037, 1073, 1110, 1117, 1175, 1209, 1268, 1270, 1295, 1317, 1320, 1329, 1386, 1412, 1438, 1445, 1464, 1489, 1505, 1546, 1623, 1636, 1651, 1673, 1688, 1700, 3034, 3104, 3132, 3145, 3147, 3155, 3191, 3199, 3205, 3218, 3219, 3237, 3244
Zero-point energy: 143.8 kcal/mol
Entropy at 298.15 K (vibrations below 60 cm^-1 counted as 60): 520.1 J/(mol K)
Rotational constants (GHz): 0.894, 0.295, 0.245

**O=[N+]([O-])c1ccc2cccc(F)c2c1/C=C/[C@@]12CCC[C@@H]1SCO2, C18H16FNO3S**

Frequencies (harmonic, cm-1): 19, 32, 38, 51, 63, 75, 87, 118, 134, 180, 188, 197, 218, 265, 276, 298, 303, 323, 339, 386, 408, 429, 441, 478, 505, 511, 523, 545, 564, 571, 593, 606, 619, 662, 692, 726, 746, 747, 761, 777, 798, 806, 814, 844, 848, 851, 877, 894, 907, 931, 933, 973, 974, 982, 989, 993, 1003, 1028, 1047, 1073, 1079, 1089, 1121, 1142, 1150, 1172, 1180, 1188, 1210, 1218, 1231, 1246, 1271, 1275, 1281, 1290, 1296, 1327, 1333, 1338, 1356, 1360, 1367, 1392, 1402, 1411, 1469, 1476, 1491, 1497, 1504, 1508, 1549, 1588, 1631, 1638, 1674, 1704, 3039, 3047, 3048, 3063, 3089, 3108, 3118, 3125, 3139, 3142, 3188, 3194, 3201, 3206, 3218, 3220
Zero-point energy: 193.9 kcal/mol
Entropy at 298.15 K (vibrations below 60 cm^-1 counted as 60): 612.9 J/(mol K)
Rotational constants (GHz): 0.370, 0.156, 0.118

**O=[N+]([O-])c1ccc2cccc(F)c2c1/C=C/[C@@]12CCC[C@H]1SCO2, C18H16FNO3S**

Frequencies (harmonic, cm-1): 17, 34, 51, 57, 73, 83, 98, 134, 156, 160, 187, 197, 212, 231, 268, 292, 298, 315, 336, 342, 410, 433, 478, 479, 498, 503, 526, 543, 550, 569, 586, 616, 618, 649, 686, 699, 726, 752, 766, 784, 796, 806, 812, 841, 845, 852, 878, 890, 906, 916, 934, 952, 973, 989, 992, 996, 1020, 1033, 1039, 1050, 1073, 1105, 1140, 1147, 1170, 1180, 1188, 1208, 1217, 1220, 1230, 1236, 1252, 1276, 1282, 1297, 1312, 1324, 1332, 1342, 1346, 1362, 1366, 1392, 1402, 1411, 1469, 1496, 1496, 1508, 1514, 1526, 1549, 1587, 1631, 1638, 1674, 1699, 3043, 3064, 3070, 3072, 3077, 3112, 3127, 3135, 3140, 3169, 3188, 3193, 3194, 3206, 3217, 3220
Zero-point energy: 194.1 kcal/mol
Entropy at 298.15 K (vibrations below 60 cm^-1 counted as 60): 610.3 J/(mol K)
Rotational constants (GHz): 0.354, 0.178, 0.132